Bond strengths of CCCC(C#N)[N+](=O)[O-], calculated (isolated molecules, 298.15 K, from a machine-learned potential, ±0.5 kcal/mol)

| bond | radicals formed | bond dissociation enthalpy (kcal/mol) |
| --- | --- | --- |
| C-C | methyl radical, [CH3] + [CH2]CC(C#N)[N+](=O)[O-] | 90.8 |
| C-C | ethyl radical, [CH2]C + [CH2]C(C#N)[N+](=O)[O-] | 92.0 |
| C-C | [CH2]CC + N#C[CH][N+](=O)[O-] | 86.1 |
| C-C | CCC[CH][N+](=O)[O-] + [C]#N | 109.0 |
| C-H | [CH2]CCC(C#N)[N+](=O)[O-] + hydrogen atom, [H] | 102.3 |
| C-H | C[CH]CC(C#N)[N+](=O)[O-] + hydrogen atom, [H] | 99.1 |
| C-H | CC[CH]C(C#N)[N+](=O)[O-] + hydrogen atom, [H] | 100.1 |
| C-H | CCC[C](C#N)[N+](=O)[O-] + hydrogen atom, [H] | 90.0 |
| C-N | CCC[CH]C#N + O=[N+][O-] | 46.7 |